Enthalpies of isomers (calculated, isolated molecules, 298.15 K):

C10H18OS (±0.2 kcal/mol)

isomer	relative enthalpy (kcal/mol)
CC(C)[C@@H]1C=CCC[C@H]1[S@](C)=O	0.7
CC(C)[C@@H]1C=CCC[C@@H]1[S@](C)=O	2.0
CC(C)[C@@H]1C=CCC[C@H]1[S@@](C)=O	0.0
CC(C)[C@@H]1C=CCC[C@@H]1[S@@](C)=O	2.9

C8H14O (±0.19 kcal/mol)

isomer	relative enthalpy (kcal/mol)
C=CC/C=C(\O)CCC	0.0
C=CC/C=C(/O)CCC	1.9

C8H16N2O2S (±0.6 kcal/mol)

isomer	relative enthalpy (kcal/mol)
CS[C@@H]1CC[C@@]2(C)NO[C@H](NO)[C@@H]12	45.0
O[C@@H]([C@@H]1CNCO1)N1CCCSC1	0.0

C11H16N2O2 (±0.7 kcal/mol)

isomer	relative enthalpy (kcal/mol)
COC/N=C(\Cc1ccc(N)cc1)OC	33.9
Cc1ccc(CNC(=O)[C@@H](N)CO)cc1	0.0

C15H23N3O (±0.3 kcal/mol)

isomer	relative enthalpy (kcal/mol)
CN(/C=C\[C@@H]1CCc2ccncc2[C@@H]1CN)CCO	2.0
CN(/C=C/[C@@H]1CCc2ccncc2[C@@H]1CN)CCO	1.6
CN(/C=C/[C@@H]1CCc2ccncc2[C@H]1CN)CCO	0.0
CN(/C=C\[C@@H]1CCc2ccncc2[C@H]1CN)CCO	4.4

C8H9F3O3 (±0.2 kcal/mol)

isomer	relative enthalpy (kcal/mol)
C=C/C=C(\OC(F)(F)F)C(=O)COC	0.0
C=C/C=C(/OC(F)(F)F)C(=O)COC	2.1